Tautomers, computed (isolated molecules, 298.15 K, ±0.3 to 0.8 kcal/mol):

| tautomer A | tautomer B | ΔH (A to B) (kcal/mol) | ΔG (A to B) (kcal/mol) | B at equilibrium (%) |
| --- | --- | --- | --- | --- |
| SCOc1cnn[nH]1 | SCOc1c[nH]nn1 | -3.9 | -3.6 | >99 |
| SCOc1cn[nH]n1 | SCOc1c[nH]nn1 | 3.5 | 3.7 | <1 |
| S=C1NC(C#Cc2cn[nH]c2)=CC1CC1CCCC1 | Sc1[nH]c(C#Cc2cn[nH]c2)cc1CC1CCCC1 | -6.5 | -6.8 | >99 |
| SC1=NC(C#Cc2cn[nH]c2)=CC1CC1CCCC1 | Sc1[nH]c(C#Cc2cn[nH]c2)cc1CC1CCCC1 | -15.1 | -15.1 | >99 |
| Sc1cn[nH]n1 | Sc1c[nH]nn1 | 3.4 | 3.3 | <1 |
| SC1=NN=NC1 | Sc1c[nH]nn1 | -17.4 | -17.9 | >99 |
| S=C1CNN=N1 | Sc1c[nH]nn1 | -20.8 | -21.3 | >99 |
| S=C1CN=NN1 | Sc1c[nH]nn1 | -9.8 | -10.5 | >99 |
| S=C1C=CC(Cl)=C(Br)C1 | Sc1ccc(Cl)c(Br)c1 | -23.4 | -23.6 | >99 |